## Bond dissociation enthalpy by substituent, calculated (isolated molecules, 298.15 K, from a machine-learned potential, ±2 kJ/mol)

| substituent | molecule | product | bond dissociation enthalpy (kJ/mol) |
| --- | --- | --- | --- |
| acetoxy | CC(=O)CC(O)COC(C)=O | [CH2]C(C)=O + CC(=O)OC[CH]O | 331.9 |
| benzyl | CC(=O)CC(O)CCc1ccccc1 | [CH2]C(C)=O + O[CH]CCc1ccccc1 | 350.8 |
| aminomethyl | CC(=O)CC(O)CCN | [CH2]C(C)=O + NCC[CH]O | 334.3 |
| dimethylamino | CC(=O)CC(O)CN(C)C | [CH2]C(C)=O + CN(C)C[CH]O | 335.0 |
| hydroxymethyl | CC(=O)CC(O)CCO | [CH2]C(C)=O + O[CH]CCO | 346.6 |

| substituent | molecule | product | bond dissociation enthalpy (kJ/mol) |
| --- | --- | --- | --- |
| benzyl | COCOC(=O)NCCc1ccccc1 | COCOC([NH])=O + [CH2]Cc1ccccc1 | 408.8 |
| cyano | COCOC(=O)NCC#N | COCOC([NH])=O + [CH2]C#N | 359.9 |
| phenyl | COCOC(=O)NCc1ccccc1 | COCOC([NH])=O + [CH2]c1ccccc1 | 355.7 |
| methyl | CCNC(=O)OCOC | [CH2]C + COCOC([NH])=O | 406.0 |
| methoxy | COCNC(=O)OCOC | [CH2]OC + COCOC([NH])=O | 409.7 |